## Conformers, calculated (gas phase, atoms numbered as in the SMILES, hydrogens last, machine-learned potential, ±0.1 kcal/mol)

### CS[C@@H]1CCO[C@]1(F)N[C@@H](C)C(=O)O

conformer,shape,ΔE (kcal/mol)
1,C1-S2-C3-C4 -179°; O6-C7-N9-C10 25°; C7-N9-C10-C11 168°; N9-C10-C12-O13 -28°; C10-C12-O14-H28 176°,0.00
2,C1-S2-C3-C4 -156°; O6-C7-N9-C10 49°; C7-N9-C10-C11 155°; N9-C10-C12-O13 -33°; C10-C12-O14-H28 177°,1.05
3,C1-S2-C3-C4 -162°; O6-C7-N9-C10 51°; C7-N9-C10-C11 144°; N9-C10-C12-O13 167°; C10-C12-O14-H28 4°; hydrogen bond O14-H···N9 1.93 Å,1.08
4,C1-S2-C3-C4 60°; O6-C7-N9-C10 175°; C7-N9-C10-C11 164°; N9-C10-C12-O13 138°; C10-C12-O14-H28 -179°,1.63
5,C1-S2-C3-C4 35°; O6-C7-N9-C10 38°; C7-N9-C10-C11 161°; N9-C10-C12-O13 -26°; C10-C12-O14-H28 176°,1.97

### CS[C@@H]1CCO[C@]1(F)N[C@H](C)C(=O)O

conformer,shape,ΔE (kcal/mol)
1,C1-S2-C3-C4 61°; O6-C7-N9-C10 73°; C7-N9-C10-C11 -155°; N9-C10-C12-O13 30°; C10-C12-O14-H28 -177°,0.00
2,C1-S2-C3-C4 46°; O6-C7-N9-C10 48°; C7-N9-C10-C11 -130°; N9-C10-C12-O13 -176°; C10-C12-O14-H28 -3°; hydrogen bond O14-H···N9 1.96 Å,0.74
3,C1-S2-C3-C4 -174°; O6-C7-N9-C10 51°; C7-N9-C10-C11 -103°; N9-C10-C12-O13 0°; C10-C12-O14-H28 180°; hydrogen bond N9-H···O13 2.13 Å,1.03
4,C1-S2-C3-C4 -72°; O6-C7-N9-C10 65°; C7-N9-C10-C11 -151°; N9-C10-C12-O13 28°; C10-C12-O14-H28 -177°,1.05
5,C1-S2-C3-C4 -84°; O6-C7-N9-C10 146°; C7-N9-C10-C11 -161°; N9-C10-C12-O13 -159°; C10-C12-O14-H28 -6°; hydrogen bond O14-H···N9 2.17 Å,1.89

### CNC[C@@]12CCO[C@@](N)(NO)[C@@]1(C(F)(F)F)OC[C@@H]2NO

conformer,shape,ΔE (kcal/mol)
1,C1-N2-C3-C4 -173°; N2-C3-C4-C5 60°; O7-C8-N9-H32 77°; O7-C8-N10-O11 -72°; C8-N10-O11-H35 106°; hydrogen bond N9-H···O11 2.06 Å,0.00
2,C1-N2-C3-C4 158°; N2-C3-C4-C5 66°; O7-C8-N9-H32 -49°; O7-C8-N10-O11 -71°; C8-N10-O11-H35 102°; hydrogen bond N9-H···O11 2.11 Å,0.31
3,C1-N2-C3-C4 107°; N2-C3-C4-C5 158°; O7-C8-N9-H32 175°; O7-C8-N10-O11 -75°; C8-N10-O11-H35 109°,3.15
4,C1-N2-C3-C4 -55°; N2-C3-C4-C5 88°; O7-C8-N9-H32 174°; O7-C8-N10-O11 -74°; C8-N10-O11-H35 110°,3.35
5,C1-N2-C3-C4 84°; N2-C3-C4-C5 43°; O7-C8-N9-H32 53°; O7-C8-N10-O11 -172°; C8-N10-O11-H35 -67°; hydrogen bond O11-H···O17 1.96 Å,4.59

### CNC[C@@]12CCO[C@@](N)(NO)[C@@]1(C(F)(F)F)OC[C@H]2NO

conformer,shape,ΔE (kcal/mol)
1,C1-N2-C3-C4 -173°; N2-C3-C4-C5 178°; O7-C8-N9-H32 48°; O7-C8-N10-O11 -161°; C8-N10-O11-H35 -88°; hydrogen bond O11-H···O17 2.08 Å; hydrogen bond N20-H···N2 2.18 Å,0.00
2,C1-N2-C3-C4 -175°; N2-C3-C4-C5 178°; O7-C8-N9-H32 66°; O7-C8-N10-O11 -67°; C8-N10-O11-H35 96°; hydrogen bond N20-H···N2 2.10 Å,0.07
3,C1-N2-C3-C4 -171°; N2-C3-C4-C5 178°; O7-C8-N9-H32 167°; O7-C8-N10-O11 -163°; C8-N10-O11-H35 -85°; hydrogen bond O11-H···O17 2.04 Å; hydrogen bond N20-H···N2 2.16 Å,1.08
4,C1-N2-C3-C4 178°; N2-C3-C4-C5 -177°; O7-C8-N9-H32 39°; O7-C8-N10-O11 -166°; C8-N10-O11-H35 34°; C3 on C4 axial; C19 on C4 equatorial; N9 on C8 equatorial; N10 on C8 axial; C13 on C12 axial; O17 on C12 equatorial; hydrogen bond N2-H···O11 2.21 Å; hydrogen bond O11-H···N9 2.05 Å; hydrogen bond N20-H···N2 2.18 Å,1.25
5,C1-N2-C3-C4 178°; N2-C3-C4-C5 180°; O7-C8-N9-H32 67°; O7-C8-N10-O11 -66°; C8-N10-O11-H35 94°; hydrogen bond O21-H···N2 1.75 Å,2.85